A distorted molecule, calculated positions (Å), relaxed positions (Å), forces (eV/Å, ±0.009) and work on the way back, half of force times distance (eV). Atoms in the order of the SMILES, hydrogens last

C=C/C=C(\F)C1CC1:

17
positions, relaxed positions, forces, work
C -2.133 -0.750 -2.422 -2.213 -0.754 -2.450 -4.768 -1.562 -5.404 0.270
C -1.347 0.198 -2.027 -1.341 0.112 -1.920 1.543 -6.328 4.582 0.522
C -0.532 -0.390 -0.886 -0.426 -0.241 -0.851 3.023 5.074 1.476 0.564
C 0.379 0.675 -0.372 0.460 0.600 -0.309 -0.490 -6.758 1.887 0.293
F 0.532 1.853 -0.909 0.549 1.861 -0.792 -0.372 0.883 -0.801 -0.046
C 1.389 0.419 0.820 1.400 0.365 0.794 0.653 1.412 -4.963 0.030
C 0.961 0.882 2.105 0.992 0.751 2.195 2.204 -1.405 2.686 0.247
C 1.117 -0.624 1.775 1.124 -0.695 1.817 -1.638 0.588 0.281 -0.021
H -2.873 -0.618 -3.327 -2.882 -0.461 -3.245 1.324 0.221 1.672 0.080
H -2.192 -1.825 -2.198 -2.274 -1.774 -2.095 0.647 0.799 0.819 0.036
H -1.224 1.141 -2.275 -1.296 1.127 -2.290 0.233 4.133 -1.396 -0.027
H -0.680 -1.460 -0.392 -0.451 -1.248 -0.460 0.489 2.839 -1.281 0.400
H 2.476 0.612 0.528 2.436 0.545 0.540 -1.631 -0.325 0.346 0.046
H -0.014 1.150 2.261 -0.006 1.141 2.323 -2.131 0.878 0.192 -0.007
H 1.681 1.191 2.872 1.746 1.187 2.830 -0.314 0.327 -0.615 0.002
H 0.258 -1.240 1.773 0.214 -1.266 1.717 -1.114 -0.007 -0.524 0.039
H 1.871 -1.194 2.159 1.970 -1.248 2.193 2.341 -0.769 1.044 0.154

Sum of the work: 2.583 eV. Energy above the relaxed shape: 2.686 eV